# Computed conformers (isolated molecules, atoms numbered as in the SMILES, hydrogens last, from a machine-learned potential, ±0.1 kcal/mol)

## CC(=O)CC[C@H](C#N)c1ccc(C#N)cc1

conformer	shape	ΔE (kcal/mol)
1	C1-C2-C4-C5 173°; C2-C4-C5-C6 -67°; C4-C5-C6-C7 -59°; C5-C6-C9-C10 -80°	0.00
2	C1-C2-C4-C5 -178°; C2-C4-C5-C6 62°; C4-C5-C6-C7 173°; C5-C6-C9-C10 -101°	1.04
3	C1-C2-C4-C5 177°; C2-C4-C5-C6 63°; C4-C5-C6-C7 174°; C5-C6-C9-C10 76°	1.10
4	C1-C2-C4-C5 -161°; C2-C4-C5-C6 87°; C4-C5-C6-C7 66°; C5-C6-C9-C10 101°	1.51
5	C1-C2-C4-C5 178°; C2-C4-C5-C6 178°; C4-C5-C6-C7 62°; C5-C6-C9-C10 -72°	1.67

## CC(=O)CC[C@H](C)C#N

conformer	shape	ΔE (kcal/mol)
1	C1-C2-C4-C5 -173°; C2-C4-C5-C6 67°; C4-C5-C6-C7 179°	0.00
2	C1-C2-C4-C5 178°; C2-C4-C5-C6 178°; C4-C5-C6-C7 -179°	1.17
3	C1-C2-C4-C5 164°; C2-C4-C5-C6 -86°; C4-C5-C6-C7 61°	1.78
4	C1-C2-C4-C5 -177°; C2-C4-C5-C6 177°; C4-C5-C6-C7 64°	1.83
5	C1-C2-C4-C5 177°; C2-C4-C5-C6 -66°; C4-C5-C6-C7 -59°	2.17

## CC(=O)N[C@H](C#N)CC(=O)O

conformer	shape	ΔE (kcal/mol)
1	C1-C2-N4-C5 174°; C2-N4-C5-C6 -110°; N4-C5-C8-C9 59°; C5-C8-C9-O10 -13°; C8-C9-O11-H19 179°; hydrogen bond N4-H···O10 2.23 Å	0.00
2	C1-C2-N4-C5 -172°; C2-N4-C5-C6 -148°; N4-C5-C8-C9 60°; C5-C8-C9-O10 -10°; C8-C9-O11-H19 179°	0.04
3	C1-C2-N4-C5 177°; C2-N4-C5-C6 61°; N4-C5-C8-C9 -66°; C5-C8-C9-O10 -5°; C8-C9-O11-H19 179°	1.88
4	C1-C2-N4-C5 179°; C2-N4-C5-C6 -161°; N4-C5-C8-C9 -172°; C5-C8-C9-O10 11°; C8-C9-O11-H19 -178°	1.97
5	C1-C2-N4-C5 -179°; C2-N4-C5-C6 -159°; N4-C5-C8-C9 -179°; C5-C8-C9-O10 -147°; C8-C9-O11-H19 180°	3.00

## CC(=O)N[C@H](C#N)CCF

conformer	shape	ΔE (kcal/mol)
1	C1-C2-N4-C5 176°; C2-N4-C5-C6 -94°; N4-C5-C8-C9 69°; C5-C8-C9-F10 -62°	0.00
2	C1-C2-N4-C5 -179°; C2-N4-C5-C6 -154°; N4-C5-C8-C9 -179°; C5-C8-C9-F10 60°	1.48
3	C1-C2-N4-C5 172°; C2-N4-C5-C6 -104°; N4-C5-C8-C9 -177°; C5-C8-C9-F10 61°	1.73
4	C1-C2-N4-C5 178°; C2-N4-C5-C6 -140°; N4-C5-C8-C9 -65°; C5-C8-C9-F10 179°	1.81

## CC(=O)N[C@H](C#N)CO

conformer	shape	ΔE (kcal/mol)
1	C1-C2-N4-C5 -180°; C2-N4-C5-C6 -99°; N4-C5-C8-O9 56°; C5-C8-O9-H17 76°	0.00
2	C1-C2-N4-C5 173°; C2-N4-C5-C6 -172°; N4-C5-C8-O9 -89°; C5-C8-O9-H17 50°; hydrogen bond O9-H···O3 1.85 Å	0.55
3	C1-C2-N4-C5 175°; C2-N4-C5-C6 -101°; N4-C5-C8-O9 55°; C5-C8-O9-H17 172°	1.32
4	C1-C2-N4-C5 -173°; C2-N4-C5-C6 -134°; N4-C5-C8-O9 56°; C5-C8-O9-H17 174°	1.45
5	C1-C2-N4-C5 -179°; C2-N4-C5-C6 -152°; N4-C5-C8-O9 -178°; C5-C8-O9-H17 -73°	1.61

## CC(=O)N[C@H](C#N)C[Si](C)(C)C

conformer	shape	ΔE (kcal/mol)
1	C1-C2-N4-C5 -180°; C2-N4-C5-C6 -129°; N4-C5-C8-Si9 -67°; C5-C8-Si9-C10 68°	0.00
2	C1-C2-N4-C5 -176°; C2-N4-C5-C6 -151°; N4-C5-C8-Si9 -175°; C5-C8-Si9-C10 156°	0.40
3	C1-C2-N4-C5 174°; C2-N4-C5-C6 -98°; N4-C5-C8-Si9 -177°; C5-C8-Si9-C10 -85°	0.82
4	C1-C2-N4-C5 -177°; C2-N4-C5-C6 -162°; N4-C5-C8-Si9 48°; C5-C8-Si9-C10 -74°	1.37
5	C1-C2-N4-C5 175°; C2-N4-C5-C6 -108°; N4-C5-C8-Si9 70°; C5-C8-Si9-C10 -36°	1.41